# Reaction enthalpies from bond strengths, calculated (isolated molecules, 298.15 K, bond dissociation enthalpies in kcal/mol, ±0.5 kcal/mol)

CC(C)CC=C[N+](=O)[O-] + S → CC(C)S + CC=C[N+](=O)[O-]
Broken: C-C in CC(C)CC=C[N+](=O)[O-] 73.1, S-H in S 90.9
Formed: C-S in CC(C)S 73.7, C-H in CC=C[N+](=O)[O-] 86.9
ΔH = 164.0 - 160.6 = 3.4 kcal/mol

CC(C)CC=Cc1ccccc1 + BrBr → CC(C)Br + BrCC=Cc1ccccc1
Broken: C-C in CC(C)CC=Cc1ccccc1 69.1, Br-Br in BrBr 46.0
Formed: C-Br in CC(C)Br 71.2, C-Br in BrCC=Cc1ccccc1 52.0
ΔH = 115.1 - 123.2 = -8.1 kcal/mol